Computed positions (Å) and forces (eV/Å, ±0.009), distorted molecules. Atoms in the order of the SMILES, hydrogens last

CC(=O)C/C=C/[C@H](C=O)c1ccncc1

Energy above the relaxed shape: 5.66 eV

atom x y z Fx Fy Fz
C1 2.97 -1.93 -2.26 2.15 -2.74 2.53
C2 3.33 -0.57 -1.89 5.11 0.65 0.38
O3 4.63 -0.32 -1.66 -6.57 -0.16 -0.82
C4 2.11 0.42 -1.84 1.22 -4.95 1.91
C5 1.54 0.31 -0.50 -4.69 -0.84 0.73
C6 0.15 -0.17 -0.34 10.16 4.56 5.71
C7 -0.24 -0.20 1.08 -7.70 -4.66 -4.44
C8 -0.73 -1.75 1.37 2.45 -0.11 -2.85
O9 -0.45 -2.63 0.49 -1.81 2.57 4.12
C10 -1.50 0.57 1.37 1.53 -0.12 -1.69
C11 -1.56 1.76 1.97 6.80 1.43 4.08
C12 -2.66 2.49 2.13 2.33 4.77 3.72
N13 -3.80 2.27 1.66 -2.55 -1.06 -2.18
C14 -3.72 1.23 0.84 -3.52 -2.16 -1.37
C15 -2.62 0.34 0.68 -4.51 -2.30 -2.51
H16 2.67 -2.00 -3.21 -1.61 0.58 -4.15
H17 2.06 -2.29 -1.72 1.25 -0.08 0.04
H18 3.92 -2.64 -2.41 -2.08 1.34 1.47
H19 2.57 1.25 -1.97 2.21 5.67 -0.94
H20 1.41 0.19 -2.58 -0.87 -0.41 -1.27
H21 2.15 0.70 0.34 -0.76 -0.60 -0.52
H22 -0.31 -0.44 -1.13 -3.61 -1.95 -4.74
H23 0.31 -0.03 1.82 5.70 1.62 4.97
H24 -1.16 -1.77 2.44 0.13 -1.23 -1.33
H25 -0.53 2.16 2.58 -2.91 -1.01 -1.83
H26 -2.51 3.40 2.74 -0.34 -0.53 -0.28
H27 -4.77 1.03 0.40 2.21 -0.26 0.23
H28 -2.78 -0.62 0.05 0.29 1.98 1.03

COOc1ccc(C)o1

Energy above the relaxed shape: 1.61 eV

atom x y z Fx Fy Fz
C1 -2.27 -0.45 -2.01 -0.84 -4.83 -6.84
O2 -1.03 -1.10 -2.10 1.22 0.44 0.50
O3 -0.83 -1.73 -0.75 0.93 0.09 0.48
C4 0.16 -1.05 -0.09 -3.11 0.69 -0.68
C5 1.47 -1.37 0.13 -3.33 -0.51 -1.12
C6 1.93 -0.36 0.90 2.50 4.36 3.00
C7 0.99 0.63 1.04 -3.58 -0.97 -0.31
C8 0.77 1.87 1.75 0.28 1.79 0.35
O9 -0.32 0.19 0.49 5.05 -2.44 -0.75
H10 -2.40 -0.07 -3.16 0.15 -0.43 2.79
H11 -2.99 -1.30 -1.91 -0.14 1.14 0.26
H12 -2.34 0.25 -1.33 -0.20 3.79 3.53
H13 1.86 -2.24 -0.26 0.98 -1.34 -0.45
H14 2.90 -0.17 1.43 -0.95 -0.63 -0.98
H15 -0.02 1.91 2.51 0.30 -0.78 0.00
H16 1.71 2.14 2.21 0.37 0.31 0.51
H17 0.49 2.74 1.13 0.36 -0.68 -0.27

COC(=O)C1=CCC[C@H]1C(N)=O

Energy above the relaxed shape: 0.25 eV

atom x y z Fx Fy Fz
C1 -3.36 0.85 -1.29 0.01 0.01 0.03
O2 -2.09 1.11 -0.68 -0.05 0.00 -0.01
C3 -1.22 0.10 -0.77 -0.04 0.13 0.04
O4 -1.47 -0.95 -1.33 -0.02 -0.06 -0.04
C5 0.08 0.39 -0.14 0.31 -0.54 -0.56
C6 0.39 1.50 0.54 0.14 -0.24 -0.02
C7 1.81 1.46 1.04 -0.14 -0.19 -0.09
C8 2.42 0.29 0.24 -0.10 -0.43 -0.66
C9 1.24 -0.63 -0.24 -0.50 2.70 5.33
C10 0.99 -1.71 0.87 0.12 -0.17 -0.79
N11 0.10 -2.65 0.48 -0.03 -0.07 0.16
O12 1.58 -1.75 1.93 -0.08 0.25 -0.18
H13 -3.94 1.75 -1.13 0.00 0.00 0.00
H14 -3.23 0.65 -2.35 0.00 0.00 -0.01
H15 -3.84 -0.01 -0.82 -0.01 0.00 0.00
H16 -0.29 2.32 0.71 -0.04 -0.04 0.03
H17 1.81 1.25 2.11 0.00 -0.01 -0.03
H18 2.33 2.40 0.89 0.02 -0.02 -0.02
H19 2.88 0.68 -0.67 0.13 0.10 0.04
H20 3.16 -0.26 0.81 -0.04 -0.02 -0.03
H21 1.35 -1.05 -1.14 0.37 -1.41 -3.17
H22 -0.18 -3.32 1.16 -0.04 0.00 0.00
H23 -0.50 -2.46 -0.31 -0.03 0.01 -0.02

C=C[C@H](S/C=C/C)c1ccc(C(F)(F)F)cc1

Energy above the relaxed shape: 9.45 eV

atom x y z Fx Fy Fz
C1 -0.02 0.17 3.28 -1.70 2.45 -13.09
C2 -0.36 0.25 1.70 -6.88 5.55 14.64
C3 0.20 0.01 0.55 8.31 0.26 -2.44
S4 0.84 1.56 -0.23 -0.12 0.67 -0.59
C5 1.96 2.02 0.99 1.85 1.33 -0.59
C6 3.20 2.45 0.68 2.01 0.87 3.22
C7 4.29 3.10 1.75 -5.88 0.84 1.17
C8 -0.70 -0.47 -0.37 -1.11 -8.60 -5.82
C9 -0.38 -1.87 -0.81 -0.44 3.91 0.41
C10 -1.04 -2.52 -1.76 -4.03 -3.05 -2.10
C11 -2.35 -2.05 -2.20 3.56 4.86 0.71
C12 -3.15 -2.70 -3.15 -6.11 0.94 -1.56
F13 -4.14 -3.40 -2.54 -0.62 0.51 0.71
F14 -3.84 -1.92 -4.17 0.44 0.78 2.59
F15 -2.65 -3.51 -3.91 4.64 -4.89 -3.14
C16 -2.60 -0.65 -2.00 -1.86 -1.98 2.31
C17 -1.81 -0.04 -1.05 0.57 5.65 4.69
H18 0.68 -0.44 3.23 6.81 -5.38 1.23
H19 -0.59 0.35 4.00 -4.53 1.74 5.04
H20 -1.39 1.05 1.75 2.72 -2.48 -0.96
H21 1.34 -0.53 0.70 -3.35 0.47 -0.58
H22 1.57 2.22 1.97 -0.16 -0.21 0.56
H23 3.76 2.42 -0.20 -0.36 -0.57 -1.95
H24 4.46 4.20 1.47 -0.38 -1.39 0.59
H25 5.21 2.62 1.78 1.48 -1.18 -0.10
H26 3.69 2.97 2.82 2.00 0.77 -2.45
H27 0.51 -2.28 -0.54 2.45 -1.08 1.26
H28 -0.81 -3.60 -2.07 0.13 1.75 0.53
H29 -3.64 -0.22 -1.95 1.17 -0.55 -1.30
H30 -2.02 0.99 -0.37 -0.62 -1.99 -2.98

FC(F)(F)/C=C/Cc1ccco1

Energy above the relaxed shape: 0.62 eV

atom x y z Fx Fy Fz
F1 -3.40 0.69 -1.34 0.02 0.00 0.00
C2 -2.22 0.66 -1.99 -0.04 0.00 -0.02
F3 -2.30 -0.35 -2.86 0.01 0.02 0.02
F4 -2.14 1.79 -2.69 0.01 0.00 -0.01
C5 -1.09 0.47 -1.04 0.04 -0.03 0.03
C6 -0.09 1.34 -0.93 -0.11 0.26 -0.24
C7 1.07 1.20 0.01 0.25 2.05 -2.22
C8 1.11 -0.03 0.66 -1.49 -3.72 8.03
C9 0.77 -0.37 2.07 0.79 0.68 -3.28
C10 0.94 -1.79 2.21 -0.10 0.93 -0.15
C11 1.33 -2.23 0.99 0.01 0.23 -0.14
O12 1.43 -1.19 0.11 0.58 -0.72 -1.80
H13 -1.14 -0.43 -0.45 -0.01 0.00 0.00
H14 -0.10 2.23 -1.56 -0.02 0.02 -0.01
H15 1.99 1.29 -0.56 0.04 0.36 -0.26
H16 1.06 2.04 0.71 0.01 -0.21 0.13
H17 0.45 0.33 2.83 0.01 0.05 -0.03
H18 0.78 -2.39 3.08 0.00 0.01 0.01
H19 1.58 -3.20 0.60 0.02 0.07 -0.06

C=CCN/C=C\CN

Energy above the relaxed shape: 9.40 eV

atom x y z Fx Fy Fz
C1 -1.68 2.41 2.02 -7.38 -0.75 -7.03
C2 -1.98 1.32 1.16 2.24 -1.70 3.86
C3 -1.20 -0.21 1.36 12.59 22.85 -6.51
N4 -0.45 -0.30 0.17 0.72 -5.12 -2.60
C5 0.05 -1.59 -0.03 3.22 1.38 -3.93
C6 1.14 -2.00 -1.06 -4.98 8.88 6.63
C7 1.50 -0.90 -1.93 -4.08 -10.04 -7.96
N8 1.82 0.19 -1.48 7.57 15.26 9.12
H9 -0.90 2.33 2.61 3.53 0.05 3.25
H10 -2.43 3.34 1.83 2.51 -1.97 0.88
H11 -2.68 1.07 0.41 -1.23 1.22 -0.70
H12 -0.26 0.33 2.02 -2.71 -2.12 0.02
H13 -1.61 -0.82 1.75 -9.03 -13.88 7.59
H14 0.03 0.32 -0.50 -0.50 1.09 1.29
H15 -0.53 -2.18 0.62 0.11 -2.03 0.56
H16 1.01 -2.93 -1.16 0.03 -7.63 -1.82
H17 0.81 -0.67 -2.77 -1.30 -0.58 0.54
H18 2.22 -1.14 -2.58 3.21 -2.86 -2.48
H19 2.73 0.08 -0.82 -2.68 0.14 -1.05
H20 2.29 0.98 -2.07 -1.84 -2.19 0.32